A distorted molecule: computed positions (Å) and forces (eV/Å, ±0.009); atoms in the order of the SMILES, hydrogens last

## C=C/C=C/CCC#N

Energy above the relaxed shape: 2.034 eV

atom x y z Fx Fy Fz
C1 -1.541 0.691 3.049 2.402 -0.633 2.373
C2 -1.435 0.151 1.795 -1.063 3.063 2.888
C3 -0.267 0.136 1.048 3.612 -2.738 0.393
C4 -0.165 -0.403 -0.218 0.082 1.366 4.572
C5 1.080 -0.774 -0.787 3.171 0.524 -3.342
C6 1.402 0.255 -1.947 -1.690 -1.529 -3.208
C7 0.354 0.105 -3.087 -1.658 -0.414 -0.261
N8 -0.573 -0.073 -3.807 2.544 0.500 1.711
H9 -2.489 0.874 3.660 1.439 -0.442 -1.323
H10 -0.493 0.785 3.691 -2.817 0.021 -1.626
H11 -2.333 0.181 1.322 -2.592 -0.683 -1.756
H12 0.635 0.111 1.814 -1.190 0.468 -2.171
H13 -1.057 -0.568 -0.719 -1.427 -0.352 -1.205
H14 1.110 -1.805 -1.208 -0.182 0.731 0.219
H15 2.061 -0.594 -0.325 -0.885 -0.505 1.493
H16 1.265 1.286 -1.643 0.606 0.057 0.355
H17 2.347 0.012 -2.488 -0.352 0.567 0.891